Bonds broken and formed (computed, isolated molecules, 298.15 K, bond dissociation enthalpies in kJ/mol, machine-learned potential, ±2 kJ/mol)

CCCC=NC[N+](=O)[O-] + N (ammonia) -> NC[N+](=O)[O-] + CCCC=N: ΔH 10.9 kJ/mol
  broken: C-N in CCCC=NC[N+](=O)[O-] 309.8, N-H in N (ammonia) 448.6
  formed: C-N in NC[N+](=O)[O-] 372.2, N-H in CCCC=N 375.3